Calculated effects of one substituent (gas phase, 298.15 K, machine-learned potential, ±2 kJ/mol)

**Addition of hydrogen cyanide to the carbonyl group with C#N**

substituent: molecule | product | reaction enthalpy (kJ/mol)
- methoxy: COCC(=O)CF | COCC(O)(C#N)CF | -60.0
- tert-butyl: CC(C)(C)CC(=O)CF | CC(C)(C)CC(O)(C#N)CF | -41.1
- methyl: CCC(=O)CF | CCC(O)(C#N)CF | -47.6
- methoxycarbonyl: COC(=O)CC(=O)CF | COC(=O)CC(O)(C#N)CF | -58.8
- phenyl: O=C(CF)Cc1ccccc1 | N#CC(O)(CF)Cc1ccccc1 | -53.8
- cyano: N#CCC(=O)CF | N#CCC(O)(C#N)CF | -49.5
- dimethylamino: CN(C)CC(=O)CF | CN(C)CC(O)(C#N)CF | -64.2
- acetamido: CC(=O)NCC(=O)CF | CC(=O)NCC(O)(C#N)CF | -64.0
- nitro: O=C(CF)C[N+](=O)[O-] | N#CC(O)(CF)C[N+](=O)[O-] | -54.6
- methylthio: CSCC(=O)CF | CSCC(O)(C#N)CF | -47.7
- isopropyl: CC(C)CC(=O)CF | CC(C)CC(O)(C#N)CF | -45.9
- hydroxy: O=C(CO)CF | N#CC(O)(CO)CF | -49.1
- cyclopropyl: O=C(CF)CC1CC1 | N#CC(O)(CF)CC1CC1 | -53.5
- fluoro: O=C(CF)CF | N#CC(O)(CF)CF | -56.3
- vinyl: C=CCC(=O)CF | C=CCC(O)(C#N)CF | -53.3
- amino: NCC(=O)CF | N#CC(O)(CN)CF | -59.5
- carbamoyl: NC(=O)CC(=O)CF | N#CC(O)(CF)CC(N)=O | -60.7
- hydroxymethyl: O=C(CF)CCO | N#CC(O)(CF)CCO | -45.6
- ethyl: CCCC(=O)CF | CCCC(O)(C#N)CF | -50.7
- H: CC(=O)CF | CC(O)(C#N)CF | -49.4

**Bond dissociation enthalpy**

substituent: molecule | product | bond dissociation enthalpy (kJ/mol)
- hydroxy: CS(=O)(=O)c1ccncc1O | CS(=O)(=O)c1[c]cncc1O + [H] | 477.1
- formyl: CS(=O)(=O)c1ccncc1C=O | CS(=O)(=O)c1[c]cncc1C=O + [H] | 477.5
- methyl: Cc1cnccc1S(C)(=O)=O | Cc1cnc[c]c1S(C)(=O)=O + [H] | 475.5
- H: CS(=O)(=O)c1ccncc1 | CS(=O)(=O)c1[c]cncc1 + [H] | 480.3
- acetoxy: CC(=O)Oc1cnccc1S(C)(=O)=O | CC(=O)Oc1cnc[c]c1S(C)(=O)=O + [H] | 478.1
- cyclopropyl: CS(=O)(=O)c1ccncc1C1CC1 | CS(=O)(=O)c1[c]cncc1C1CC1 + [H] | 477.4
- phenyl: CS(=O)(=O)c1ccncc1-c1ccccc1 | CS(=O)(=O)c1[c]cncc1-c1ccccc1 + [H] | 482.3
- acetyl: CC(=O)c1cnccc1S(C)(=O)=O | CC(=O)c1cnc[c]c1S(C)(=O)=O + [H] | 483.4
- ethyl: CCc1cnccc1S(C)(=O)=O | CCc1cnc[c]c1S(C)(=O)=O + [H] | 476.7
- carbamoyl: CS(=O)(=O)c1ccncc1C(N)=O | CS(=O)(=O)c1[c]cncc1C(N)=O + [H] | 483.9
- ethynyl: C#Cc1cnccc1S(C)(=O)=O | C#Cc1cnc[c]c1S(C)(=O)=O + [H] | 484.4
- dimethylamino: CN(C)c1cnccc1S(C)(=O)=O | CN(C)c1cnc[c]c1S(C)(=O)=O + [H] | 480.8
- amino: CS(=O)(=O)c1ccncc1N | CS(=O)(=O)c1[c]cncc1N + [H] | 481.2
- benzyl: CS(=O)(=O)c1ccncc1Cc1ccccc1 | CS(=O)(=O)c1[c]cncc1Cc1ccccc1 + [H] | 480.1
- methoxy: COc1cnccc1S(C)(=O)=O | COc1cnc[c]c1S(C)(=O)=O + [H] | 482.5
- bromo: CS(=O)(=O)c1ccncc1Br | CS(=O)(=O)c1[c]cncc1Br + [H] | 482.5
- isopropyl: CC(C)c1cnccc1S(C)(=O)=O | CC(C)c1cnc[c]c1S(C)(=O)=O + [H] | 475.2
- vinyl: C=Cc1cnccc1S(C)(=O)=O | C=Cc1cnc[c]c1S(C)(=O)=O + [H] | 483.0
- methoxycarbonyl: COC(=O)c1cnccc1S(C)(=O)=O | COC(=O)c1cnc[c]c1S(C)(=O)=O + [H] | 483.9
- carboxy: CS(=O)(=O)c1ccncc1C(=O)O | CS(=O)(=O)c1[c]cncc1C(=O)O + [H] | 484.1

**Deprotonation enthalpy**

substituent: molecule | product | deprotonation enthalpy (kJ/mol)
- acetyl: CC(=O)c1ccc(-c2ccccc2)[nH]1 | CC(=O)c1ccc(-c2ccccc2)[n-]1 | 1420.8
- hydroxymethyl: OCc1ccc(-c2ccccc2)[nH]1 | OCc1ccc(-c2ccccc2)[n-]1 | 1431.2
- cyclopropyl: c1ccc(-c2ccc(C3CC3)[nH]2)cc1 | c1ccc(-c2ccc(C3CC3)[n-]2)cc1 | 1450.4
- bromo: Brc1ccc(-c2ccccc2)[nH]1 | Brc1ccc(-c2ccccc2)[n-]1 | 1413.4
- H: c1ccc(-c2ccc[nH]2)cc1 | c1ccc(-c2ccc[n-]2)cc1 | 1459.9
- cyano: N#Cc1ccc(-c2ccccc2)[nH]1 | N#Cc1ccc(-c2ccccc2)[n-]1 | 1388.3
- vinyl: C=Cc1ccc(-c2ccccc2)[nH]1 | C=Cc1ccc(-c2ccccc2)[n-]1 | 1441.2
- aminomethyl: NCc1ccc(-c2ccccc2)[nH]1 | NCc1ccc(-c2ccccc2)[n-]1 | 1449.3
- amino: Nc1ccc(-c2ccccc2)[nH]1 | Nc1ccc(-c2ccccc2)[n-]1 | 1451.6
- chloro: Clc1ccc(-c2ccccc2)[nH]1 | Clc1ccc(-c2ccccc2)[n-]1 | 1416.2
- benzyl: c1ccc(Cc2ccc(-c3ccccc3)[nH]2)cc1 | c1ccc(Cc2ccc(-c3ccccc3)[n-]2)cc1 | 1445.8
- methoxy: COc1ccc(-c2ccccc2)[nH]1 | COc1ccc(-c2ccccc2)[n-]1 | 1439.9
- nitro: O=[N+]([O-])c1ccc(-c2ccccc2)[nH]1 | O=[N+]([O-])c1ccc(-c2ccccc2)[n-]1 | 1381.0
- methylthio: CSc1ccc(-c2ccccc2)[nH]1 | CSc1ccc(-c2ccccc2)[n-]1 | 1435.3
- acetoxy: CC(=O)Oc1ccc(-c2ccccc2)[nH]1 | CC(=O)Oc1ccc(-c2ccccc2)[n-]1 | 1412.9
- mercapto: Sc1ccc(-c2ccccc2)[nH]1 | Sc1ccc(-c2ccccc2)[n-]1 | 1433.2
- trifluoromethyl: FC(F)(F)c1ccc(-c2ccccc2)[nH]1 | FC(F)(F)c1ccc(-c2ccccc2)[n-]1 | 1401.4
- isopropyl: CC(C)c1ccc(-c2ccccc2)[nH]1 | CC(C)c1ccc(-c2ccccc2)[n-]1 | 1452.9
- formyl: O=Cc1ccc(-c2ccccc2)[nH]1 | O=Cc1ccc(-c2ccccc2)[n-]1 | 1413.2
- carboxy: O=C(O)c1ccc(-c2ccccc2)[nH]1 | O=C(O)c1ccc(-c2ccccc2)[n-]1 | 1392.5